## Enthalpies of isomers (computed, gas phase, 298.15 K, ±0.2 kcal/mol)

### C12H12N4OS

isomer: relative enthalpy (kcal/mol)
Cc1cc([C@H](O)[C@H](C)c2cnncn2)sc1C#N: 0.0
Cc1cc([C@H](O)[C@@H](C)c2cnncn2)sc1C#N: 0.4

### C7H13Br

C/C(=C\Br)C(C)(C)C: 0.0
C/C(=C/Br)C(C)(C)C: 4.1